Enthalpies of homolysis (computed, isolated molecules, 298.15 K, from a machine-learned potential, ±0.5 kcal/mol)

N#CC1CCC([N+](=O)[O-])C1:

| bond | radicals formed | enthalpy of homolysis (kcal/mol) |
| --- | --- | --- |
| C-C | [C]#N + O=[N+]([O-])C1C[CH]CC1 | 117.3 |
| C-H | N#C[C]1CCC([N+](=O)[O-])C1 + hydrogen atom, [H] | 89.3 |
| C-H | N#CC1[CH]CC([N+](=O)[O-])C1 + hydrogen atom, [H] | 98.5 |
| C-H | N#CC1C[CH]C([N+](=O)[O-])C1 + hydrogen atom, [H] | 97.3 |
| C-H | N#CC1CC[C]([N+](=O)[O-])C1 + hydrogen atom, [H] | 93.4 |
| C-H | N#CC1[CH]C([N+](=O)[O-])CC1 + hydrogen atom, [H] | 99.2 |
| C-N | N#CC1C[CH]CC1 + O=[N+][O-] | 59.2 |

O=C(O)CS(=O)(=O)O:

| bond | radicals formed | enthalpy of homolysis (kcal/mol) |
| --- | --- | --- |
| C-O | O=[C]CS(=O)(=O)O + hydroxyl radical, [OH] | 111.2 |
| C-C | O=[C]O + [CH2]S(=O)(=O)O | 93.8 |
| C-S | [CH2]C(=O)O + O=[S](=O)O | 72.9 |
| O-S | O=C(O)C[S](=O)=O + hydroxyl radical, [OH] | 93.7 |
| O-H | [O]C(=O)CS(=O)(=O)O + hydrogen atom, [H] | 113.9 |
| C-H | O=C(O)[CH]S(=O)(=O)O + hydrogen atom, [H] | 99.5 |
| O-H | [O]S(=O)(=O)CC(=O)O + hydrogen atom, [H] | 112.9 |